Reaction enthalpies from bond strengths, computed (isolated molecules, 298.15 K, bond dissociation enthalpies in kJ/mol, ±2 kJ/mol):

COC(=O)C(N)C(=O)OCOC(C)=O + ClCl → NCl + COC(=O)C(Cl)C(=O)OCOC(C)=O
Broken: N-C in COC(=O)C(N)C(=O)OCOC(C)=O 348, Cl-Cl in ClCl 242
Formed: N-Cl in NCl 256, C-Cl in COC(=O)C(Cl)C(=O)OCOC(C)=O 309
ΔH = 590 - 565 = 25 kJ/mol

CC(C)c1cncc(C(=O)O)c1 + C → COC(=O)c1cncc(C(C)C)c1 + [H][H]
Broken: O-H in CC(C)c1cncc(C(=O)O)c1 461, C-H in C 438
Formed: O-C in COC(=O)c1cncc(C(C)C)c1 370, H-H in [H][H] 435
ΔH = 899 - 805 = 94 kJ/mol